**Conformers, calculated (gas phase, atoms numbered as in the SMILES, hydrogens last, from a machine-learned potential, ±0.004 eV)**

**CSc1cccc(CCN(C)C)c1**

| conformer | shape | relative energy (eV) |
| --- | --- | --- |
| 1 | C1-S2-C3-C4 173°; C6-C7-C8-C9 -104°; C7-C8-C9-N10 -70°; C8-C9-N10-C11 -76° | 0.000 |
| 2 | C1-S2-C3-C4 129°; C6-C7-C8-C9 87°; C7-C8-C9-N10 175°; C8-C9-N10-C11 -170° | 0.035 |
| 3 | C1-S2-C3-C4 -122°; C6-C7-C8-C9 93°; C7-C8-C9-N10 -174°; C8-C9-N10-C11 -68° | 0.035 |
| 4 | C1-S2-C3-C4 -76°; C6-C7-C8-C9 -97°; C7-C8-C9-N10 173°; C8-C9-N10-C11 -171° | 0.039 |
| 5 | C1-S2-C3-C4 115°; C6-C7-C8-C9 -155°; C7-C8-C9-N10 52°; C8-C9-N10-C11 -179° | 0.063 |

**CSc1cccc(CCO)c1**

| conformer | shape | relative energy (eV) |
| --- | --- | --- |
| 1 | C1-S2-C3-C4 -178°; C6-C7-C8-C9 -85°; C7-C8-C9-O10 -63°; C8-C9-O10-H22 61° | 0.000 |
| 2 | C1-S2-C3-C4 -2°; C6-C7-C8-C9 94°; C7-C8-C9-O10 -62°; C8-C9-O10-H22 58° | 0.006 |
| 3 | C1-S2-C3-C4 121°; C6-C7-C8-C9 -97°; C7-C8-C9-O10 62°; C8-C9-O10-H22 -58° | 0.055 |
| 4 | C1-S2-C3-C4 -59°; C6-C7-C8-C9 -83°; C7-C8-C9-O10 -63°; C8-C9-O10-H22 60° | 0.057 |
| 5 | C1-S2-C3-C4 -125°; C6-C7-C8-C9 -87°; C7-C8-C9-O10 180°; C8-C9-O10-H22 179° | 0.100 |

**CSc1cccc(CCOC(C)=O)c1**

| conformer | shape | relative energy (eV) |
| --- | --- | --- |
| 1 | C1-S2-C3-C4 178°; C6-C7-C8-C9 -99°; C7-C8-C9-O10 -176°; C8-C9-O10-C11 81°; C9-O10-C11-C12 -179° | 0.000 |
| 2 | C1-S2-C3-C4 -175°; C6-C7-C8-C9 -93°; C7-C8-C9-O10 -178°; C8-C9-O10-C11 82°; C9-O10-C11-C12 -179° | 0.002 |
| 3 | C1-S2-C3-C4 3°; C6-C7-C8-C9 -81°; C7-C8-C9-O10 -180°; C8-C9-O10-C11 -83°; C9-O10-C11-C12 179° | 0.011 |
| 4 | C1-S2-C3-C4 1°; C6-C7-C8-C9 95°; C7-C8-C9-O10 -177°; C8-C9-O10-C11 -81°; C9-O10-C11-C12 -179° | 0.019 |
| 5 | C1-S2-C3-C4 127°; C6-C7-C8-C9 -122°; C7-C8-C9-O10 58°; C8-C9-O10-C11 -111°; C9-O10-C11-C12 174° | 0.045 |

**CSc1cccc(CCS)c1**

| conformer | shape | relative energy (eV) |
| --- | --- | --- |
| 1 | C1-S2-C3-C4 -1°; C6-C7-C8-C9 87°; C7-C8-C9-S10 -177°; C8-C9-S10-H22 -63° | 0.000 |
| 2 | C1-S2-C3-C4 -179°; C6-C7-C8-C9 93°; C7-C8-C9-S10 177°; C8-C9-S10-H22 62° | 0.001 |
| 3 | C1-S2-C3-C4 129°; C6-C7-C8-C9 -78°; C7-C8-C9-S10 -66°; C8-C9-S10-H22 62° | 0.007 |
| 4 | C1-S2-C3-C4 -57°; C6-C7-C8-C9 -103°; C7-C8-C9-S10 66°; C8-C9-S10-H22 -62° | 0.018 |
| 5 | C1-S2-C3-C4 -121°; C6-C7-C8-C9 -101°; C7-C8-C9-S10 66°; C8-C9-S10-H22 -62° | 0.023 |

**Cc1cccc(CCBr)c1**

| conformer | shape | relative energy (eV) |
| --- | --- | --- |
| 1 | C5-C6-C7-C8 -89°; C6-C7-C8-Br9 180° | 0.000 |
| 2 | C5-C6-C7-C8 -89°; C6-C7-C8-Br9 180° | 0.000 |
| 3 | C5-C6-C7-C8 -79°; C6-C7-C8-Br9 -67° | 0.023 |
| 4 | C5-C6-C7-C8 -100°; C6-C7-C8-Br9 68° | 0.029 |

**Cc1cccc(CCC#N)c1**

| conformer | shape | relative energy (eV) |
| --- | --- | --- |
| 1 | C5-C6-C7-C8 -89°; C6-C7-C8-C9 -65° | 0.000 |
| 2 | C5-C6-C7-C8 -90°; C6-C7-C8-C9 -180° | 0.003 |
| 3 | C5-C6-C7-C8 90°; C6-C7-C8-C9 -180° | 0.003 |
| 4 | C5-C6-C7-C8 -89°; C6-C7-C8-C9 66° | 0.009 |
| 5 | C5-C6-C7-C8 89°; C6-C7-C8-C9 -66° | 0.010 |